Proton affinities, calculated (isolated molecules, 298.15 K, ±2 kJ/mol):

OCCSCC1CCC1

ion formed: atom; proton affinity (kJ/mol)
- OCC[SH+]CC1CCC1: S; 871

C=CCC(Cl)CCO

- C=CCC(Cl)CC[OH2+]: O; 814

CSc1[nH]cc2c1CCCC2

- C[SH+]c1[nH]cc2c1CCCC2: S; 851

CC(C)c1cscc1CO

- CC(C)c1cscc1C[OH2+]: O; 811

CCC1CC(=O)N(S)C1

- CCC1CC(=[OH+])N(S)C1: O; 893

C1CSC2SCOC2C1

- C1C[SH+]C2SCOC2C1: S; 864
- C1CSC2[SH+]COC2C1: S; 835
- C1CSC2SC[OH+]C2C1: O; 803